## Geometry of O=C(Nc1cccnc1)N[C@@H]1Cc2cncnc21, C12H11N5O, computed (isolated molecules, Å, at the energy minimum)

29
O=C(Nc1cccnc1)N[C@@H]1Cc2cncnc21 C12H11N5O
O -1.6895 2.1196 1.1958
C -1.0984 1.0994 0.8988
N -0.4045 0.9040 -0.2648
C -0.2507 1.8402 -1.2987
C -0.9654 3.0288 -1.4154
C -0.7058 3.8300 -2.5206
C 0.2375 3.4327 -3.4561
N 0.9269 2.2919 -3.3521
C 0.6788 1.5253 -2.2962
N -1.0646 0.0147 1.7734
C -0.9964 -1.3520 1.3079
C -0.9365 -2.4208 2.4681
C 0.4133 -2.8355 1.9049
C 1.5277 -3.6459 1.9551
N 2.5072 -3.4280 1.0582
C 2.3601 -2.4483 0.1666
N 1.3101 -1.6137 0.0230
C 0.3788 -1.8687 0.9212
H 0.2242 0.1134 -0.3237
H -1.6841 3.3108 -0.6652
H -1.2370 4.7618 -2.6500
H 0.4542 4.0451 -4.3209
H 1.2425 0.6012 -2.2225
H -1.7221 0.1722 2.5213
H -1.7593 -1.5857 0.5593
H -0.8897 -1.9677 3.4564
H -1.7238 -3.1697 2.4364
H 1.6871 -4.4470 2.6644
H 3.1795 -2.3079 -0.5245

Rotational constants (GHz): 0.860, 0.244, 0.194